# Conformers of Cc1ccc2nc(C(C)C)[nH]c2c1 (calculated, gas phase, atoms numbered as in the SMILES, hydrogens last, ±0.1 kcal/mol)

| conformer | shape | relative energy (kcal/mol) |
| --- | --- | --- |
| 1 | N6-C7-C8-C9 -83° | 0.00 |
| 2 | N6-C7-C8-C9 118° | 0.33 |